# Conformers of C=C(/C=C\C(=O)OC)C(C)C (computed, isolated molecules, atoms numbered as in the SMILES, hydrogens last, from a machine-learned potential, ±0.4 kJ/mol)

conformer: shape | relative energy (kJ/mol)
1: C1-C2-C3-C4 112°; C3-C4-C5-O6 1°; C4-C5-O7-C8 180°; C1-C2-C9-C10 111° | 0.00
2: C1-C2-C3-C4 68°; C3-C4-C5-O6 20°; C4-C5-O7-C8 -179°; C1-C2-C9-C10 117° | 0.64
3: C1-C2-C3-C4 -52°; C3-C4-C5-O6 132°; C4-C5-O7-C8 177°; C1-C2-C9-C10 -10° | 1.17
4: C1-C2-C3-C4 55°; C3-C4-C5-O6 -135°; C4-C5-O7-C8 -178°; C1-C2-C9-C10 -116° | 2.03